One bond to hydrogen stretched or pressed, calculated positions (Å) and forces (meV/Å, ±9). Atoms in the order of the SMILES, hydrogens last

| molecule | bond | relaxed length (Å) | length (Å) | force on H, away from its neighbour (meV/Å) | energy above the relaxed shape (meV) |
| --- | --- | --- | --- | --- | --- |
| CSCC(=O)OC(=O)CCO | C9–H17 | 1.092 | 1.310 | -3933 | 527 |
| NCCSC[C@H]1CO1 | C5–H16 | 1.091 | 1.003 | 3686 | 147 |
| COC(=O)/C(C[Si](C)(C)C)=N\O | C1–H13 | 1.083 | 1.191 | -2752 | 165 |
| CO[C@H]1CCC[C@H](OP(=O)(OC)OC)C1 | C12–H29 | 1.085 | 1.410 | -4624 | 1020 |

## CSCC(=O)OC(=O)CCO

C1: at (-2.600, 1.450, -1.142); force (9, -12, -15)
S2: at (-1.157, 1.412, -2.222); force (-11, 0, -1)
C3: at (-0.036, 2.444, -1.250); force (18, 0, 10)
C4: at (0.216, 1.795, 0.074); force (5, 1, -22)
O5: at (-0.223, 2.141, 1.125); force (-5, -2, 14)
O6: at (1.059, 0.688, -0.052); force (-33, -26, -7)
C7: at (0.629, -0.498, 0.478); force (204, 126, 160)
O8: at (-0.509, -0.693, 0.803); force (7, -39, -15)
C9: at (1.748, -1.493, 0.550); force (2153, 1054, 2281)
C10: at (1.243, -2.872, 0.937); force (141, 109, 229)
O11: at (0.685, -2.890, 2.234); force (15, -58, -47)
H12: at (-2.394, 0.954, -0.197); force (1, -5, 6)
H13: at (-2.923, 2.474, -0.973); force (-8, 11, 1)
H14: at (-3.384, 0.909, -1.668); force (3, 4, 4)
H15: at (-0.455, 3.434, -1.090); force (-6, 1, 1)
H16: at (0.888, 2.510, -1.821); force (0, -4, -5)
H17: at (2.610, -1.054, 1.434); force (-2607, -1278, -2653)
H18: at (2.255, -1.511, -0.415); force (144, 66, 102)
H19: at (0.519, -3.219, 0.195); force (-7, 38, -35)
H20: at (2.076, -3.570, 0.949); force (-6, -4, -9)
H21: at (-0.102, -2.339, 2.201); force (-18, 20, 2)

## NCCSC[C@H]1CO1

N1: at (0.505, -0.435, -2.874); force (24, -15, 6)
C2: at (1.041, -0.550, -1.526); force (-49, -11, 23)
C3: at (1.190, 0.759, -0.754); force (35, 18, -21)
S4: at (-0.353, 1.684, -0.559); force (40, -17, -15)
C5: at (-1.302, 0.573, 0.506); force (3037, -1656, -439)
C6: at (-0.657, 0.322, 1.835); force (71, -26, -35)
C7: at (-0.909, -0.915, 2.573); force (9, -24, -3)
O8: at (0.321, -0.724, 1.867); force (-17, 5, 35)
H9: at (-0.364, 0.085, -2.846); force (-17, 15, 2)
H10: at (1.136, 0.105, -3.452); force (6, 2, -11)
H11: at (0.409, -1.231, -0.956); force (16, 16, -14)
H12: at (2.021, -1.024, -1.585); force (12, 0, -1)
H13: at (1.632, 0.580, 0.225); force (-6, -2, -7)
H14: at (1.841, 1.446, -1.300); force (-8, -14, 9)
H15: at (-1.494, -0.377, 0.006); force (72, -14, 1)
H16: at (-2.181, 1.039, 0.636); force (-3226, 1720, 474)
H17: at (-0.370, 1.206, 2.394); force (-2, -2, -2)
H18: at (-1.568, -1.660, 2.143); force (4, 4, 0)
H19: at (-0.819, -0.924, 3.651); force (-2, 3, -2)

## COC(=O)/C(C[Si](C)(C)C)=N\O

C1: at (-3.873, -0.885, -0.308); force (-1999, 986, -1117)
O2: at (-2.760, -0.325, -1.021); force (-139, 16, -19)
C3: at (-1.571, -0.736, -0.588); force (52, -13, 17)
O4: at (-1.395, -1.470, 0.351); force (-14, -10, 12)
C5: at (-0.447, -0.133, -1.384); force (2, 39, 26)
C6: at (0.292, 1.027, -0.819); force (-7, -25, 12)
Si7: at (1.389, 0.626, 0.685); force (-21, 11, 6)
C8: at (2.669, 1.984, 0.766); force (30, -16, 6)
C9: at (2.188, -1.032, 0.409); force (1, -5, 36)
C10: at (0.382, 0.636, 2.256); force (24, -23, -6)
N11: at (-0.064, -0.650, -2.487); force (5, -23, -38)
O12: at (-0.848, -1.772, -2.814); force (1, -2, -6)
H13: at (-4.844, -0.431, -0.827); force (2239, -1051, 1206)
H14: at (-3.827, -0.604, 0.741); force (-66, 52, -36)
H15: at (-3.859, -1.968, -0.391); force (-68, 14, -59)
H16: at (0.943, 1.418, -1.603); force (-2, 5, -2)
H17: at (-0.412, 1.818, -0.545); force (1, 6, 1)
H18: at (3.296, 1.994, -0.127); force (-8, 0, 10)
H19: at (3.321, 1.850, 1.631); force (-9, 2, -18)
H20: at (2.198, 2.963, 0.856); force (-5, 16, 1)
H21: at (1.429, -1.814, 0.365); force (3, -1, -1)
H22: at (2.878, -1.272, 1.220); force (-7, 5, -12)
H23: at (2.748, -1.049, -0.527); force (6, -4, -21)
H24: at (-0.121, 1.594, 2.393); force (-10, 10, 5)
H25: at (1.031, 0.477, 3.119); force (-10, 3, -7)
H26: at (-0.369, -0.153, 2.248); force (2, 6, 0)
H27: at (-0.466, -2.053, -3.648); force (-2, 0, 7)

## CO[C@H]1CCC[C@H](OP(=O)(OC)OC)C1

C1: at (2.914, 1.065, -2.596); force (-5, -38, 30)
O2: at (1.854, 0.658, -1.763); force (12, 3, -20)
C3: at (2.224, -0.337, -0.818); force (-15, 15, 20)
C4: at (3.065, 0.242, 0.317); force (-29, 4, -5)
C5: at (2.277, 1.284, 1.103); force (32, 23, -4)
C6: at (0.974, 0.695, 1.637); force (-34, 7, -2)
C7: at (0.153, 0.118, 0.505); force (30, -17, 7)
O8: at (-1.016, -0.506, 1.099); force (-34, 9, -13)
P9: at (-2.371, -0.473, 0.310); force (47, -109, -31)
O10: at (-2.310, -0.833, -1.103); force (-17, 17, 14)
O11: at (-2.911, 0.973, 0.614); force (-294, 330, -93)
C12: at (-4.034, 1.442, -0.144); force (-102, 3674, 974)
O13: at (-3.305, -1.381, 1.193); force (0, 18, -1)
C14: at (-3.254, -2.798, 0.983); force (-28, -7, 27)
C15: at (0.927, -0.923, -0.282); force (-5, 21, -21)
H16: at (3.692, 1.600, -2.045); force (6, 7, 4)
H17: at (3.369, 0.205, -3.098); force (0, 11, 5)
H18: at (2.493, 1.731, -3.343); force (-8, 15, -20)
H19: at (2.790, -1.122, -1.335); force (7, -9, -10)
H20: at (3.353, -0.581, 0.977); force (11, -12, 10)
H21: at (3.989, 0.669, -0.072); force (7, 4, -4)
H22: at (2.877, 1.668, 1.929); force (-10, -11, -8)
H23: at (2.052, 2.130, 0.450); force (-2, -5, 2)
H24: at (0.387, 1.448, 2.164); force (11, -6, -2)
H25: at (1.190, -0.109, 2.345); force (0, -2, 7)
H26: at (-0.175, 0.914, -0.165); force (0, 6, -1)
H27: at (-4.935, 0.914, 0.162); force (-35, 279, 124)
H28: at (-3.857, 1.294, -1.206); force (32, 286, 10)
H29: at (-4.165, 2.816, 0.146); force (385, -4503, -981)
H30: at (-3.404, -3.024, -0.069); force (4, -6, -5)
H31: at (-2.295, -3.190, 1.315); force (6, -1, 0)
H32: at (-4.052, -3.225, 1.582); force (21, 12, -21)
H33: at (0.314, -1.290, -1.104); force (1, 2, 6)
H34: at (1.157, -1.757, 0.384); force (2, -14, 5)